Deprotonation enthalpies (computed, isolated molecules, 298.15 K, machine-learned potential, ±0.02 eV)

CSc1ccc2nc[nH]c2c1:

ion formed: atom; deprotonation enthalpy (eV)
CSc1ccc2nc[n-]c2c1: N; 14.571

C#CC1CCC(c2ccccc2)C1:

[C-]#CC1CCC(c2ccccc2)C1: C; 16.242

OCCC1C=CCC=C1:

[O-]CCC1C=CCC=C1: O; 16.163